Calculated positions (nm), relaxed positions (nm), forces (kJ/mol/nm, ±9) and work on the way back, half of force times distance (kJ/mol), distorted molecules. Atoms in the order of the SMILES, hydrogens last

CP(C)(=O)c1cccc([N+](=O)[O-])c1

atom x y z x0 y0 z0 Fx Fy Fz work
C1 0.2281 -0.0571 0.1516 0.2264 -0.0603 0.1490 -1602 -1512 -1112 5.2
P2 0.1106 0.0806 0.1333 0.1139 0.0797 0.1378 -308 -333 3128 6.7
C3 0.1922 0.1901 0.0229 0.1945 0.1964 0.0269 954 1713 913 8.3
O4 0.0657 0.1329 0.2708 0.0735 0.1364 0.2677 858 -604 -2756 6.6
C5 -0.0307 0.0193 0.0414 -0.0283 0.0176 0.0444 -1875 541 1184 -0.9
C6 -0.1631 0.0351 0.1167 -0.1542 0.0296 0.1034 3605 -4770 -12489 112.2
C7 -0.2657 -0.0114 0.0394 -0.2677 -0.0161 0.0372 252 -590 -711 1.9
C8 -0.2542 -0.0733 -0.0884 -0.2569 -0.0743 -0.0885 -532 -641 -302 1.1
C9 -0.1299 -0.0913 -0.1479 -0.1308 -0.0852 -0.1452 -1450 1594 489 6.2
N10 -0.1267 -0.1443 -0.2823 -0.1180 -0.1466 -0.2782 4514 -1144 -1120 18.7
O11 -0.0060 -0.1519 -0.3305 -0.0058 -0.1550 -0.3260 -2771 417 890 1.1
O12 -0.2221 -0.1907 -0.3391 -0.2202 -0.1853 -0.3327 -810 298 211 0.7
C13 -0.0178 -0.0323 -0.0882 -0.0163 -0.0406 -0.0816 404 -858 1320 8.2
H14 0.2521 -0.1041 0.0521 0.2508 -0.1005 0.0508 -79 599 765 0.6
H15 0.1727 -0.1380 0.2072 0.1793 -0.1378 0.2091 774 856 -188 2.5
H16 0.3178 -0.0251 0.1997 0.3178 -0.0276 0.1985 442 130 441 -0.4
H17 0.2216 0.1521 -0.0717 0.2193 0.1505 -0.0687 11 -563 -770 -0.7
H18 0.2810 0.2350 0.0702 0.2854 0.2326 0.0746 -36 -577 72 0.8
H19 0.1319 0.2776 0.0120 0.1274 0.2804 0.0103 -756 437 -437 2.7
H20 -0.1598 0.0697 0.2006 -0.1611 0.0750 0.2013 -106 3793 9066 13.3
H21 -0.3602 -0.0062 0.0795 -0.3649 -0.0065 0.0834 -2110 84 663 6.2
H22 -0.3431 -0.1164 -0.1441 -0.3429 -0.1106 -0.1424 1061 779 965 3.2
H23 0.0827 -0.0512 -0.1266 0.0789 -0.0521 -0.1313 -437 349 -222 1.2

Sum of the work: 205.2 kJ/mol. Energy above the relaxed shape: 199.9 kJ/mol

CSC[C@@H](CF)N=O

atom x y z x0 y0 z0 Fx Fy Fz work
C1 0.1360 -0.1975 -0.0741 0.1413 -0.1940 -0.0759 1699 454 -959 6.2
S2 0.1499 -0.0179 -0.0999 0.1580 -0.0164 -0.1003 1758 -588 -87 6.7
C3 -0.0149 0.0334 -0.0871 -0.0155 0.0321 -0.0908 -1570 -913 -832 2.6
C4 -0.0703 0.0296 0.0536 -0.0685 0.0340 0.0512 1397 4750 -3081 15.4
C5 -0.0084 0.1523 0.1344 -0.0091 0.1434 0.1373 -1035 -3072 2117 17.1
F6 -0.0259 0.2709 0.0769 -0.0331 0.2662 0.0777 -664 911 -547 0.0
N7 -0.2086 0.0533 0.0580 -0.2174 0.0497 0.0621 -3489 41 1283 17.9
O8 -0.2769 0.0687 -0.0423 -0.2733 0.0661 -0.0433 1540 -166 226 2.9
H9 0.2404 -0.2354 -0.0883 0.2411 -0.2363 -0.0850 -830 316 246 0.0
H10 0.0770 -0.2431 -0.1514 0.0775 -0.2372 -0.1526 -479 -125 -201 -0.4
H11 0.1036 -0.2224 0.0235 0.1023 -0.2182 0.0228 -409 -262 861 -0.6
H12 -0.0242 0.1323 -0.1318 -0.0226 0.1315 -0.1344 51 21 203 -0.2
H13 -0.0758 -0.0333 -0.1517 -0.0748 -0.0348 -0.1530 178 402 286 -0.4
H14 -0.0480 -0.0548 0.1044 -0.0492 -0.0606 0.1029 537 -2584 1711 5.9
H15 0.0970 0.1331 0.1413 0.0985 0.1302 0.1454 461 -106 195 0.9
H16 -0.0596 0.1400 0.2375 -0.0552 0.1443 0.2358 857 918 -1424 5.1

Sum of the work: 79.0 kJ/mol. Energy above the relaxed shape: 77.6 kJ/mol

O=C(CC(=O)OO)NCCO

atom x y z x0 y0 z0 Fx Fy Fz work
O1 0.1328 -0.1405 -0.0394 0.1335 -0.1380 -0.0315 -5 -397 -318 -1.8
C2 0.0741 -0.0358 -0.0193 0.0743 -0.0326 -0.0125 1467 1226 470 3.7
C3 0.1618 0.0976 -0.0120 0.1562 0.0959 -0.0020 -7959 -1134 7638 61.4
C4 0.0817 0.2187 -0.0375 0.0865 0.2232 -0.0388 13882 -2516 -4635 30.7
O5 -0.0184 0.2514 -0.0135 -0.0252 0.2574 -0.0067 -13913 3549 3963 71.4
O6 0.1652 0.2984 -0.1117 0.1660 0.3008 -0.1134 507 1147 -736 2.2
O7 0.0991 0.4276 -0.1481 0.1015 0.4252 -0.1447 843 -1246 303 3.0
N8 -0.0543 -0.0250 0.0133 -0.0580 -0.0223 0.0047 -2135 2152 -512 9.1
C9 -0.1494 -0.1378 -0.0077 -0.1486 -0.1360 -0.0077 611 787 790 1.0
C10 -0.1284 -0.2439 0.0988 -0.1304 -0.2435 0.0990 -3695 10 790 3.8
O11 -0.0351 -0.3368 0.0742 -0.0330 -0.3395 0.0661 2306 -1299 -1455 10.1
H12 0.2433 0.0832 -0.0542 0.2456 0.0828 -0.0621 6895 -782 -4109 24.3
H13 0.1851 0.1027 0.1077 0.1875 0.1057 0.1022 -427 -88 -2592 6.5
H14 0.0151 0.4081 -0.1055 0.0149 0.4120 -0.1008 -724 345 123 1.0
H15 -0.0965 0.0751 0.0208 -0.0960 0.0700 0.0187 1148 -2543 -192 7.0
H16 -0.1416 -0.1785 -0.1070 -0.1364 -0.1820 -0.1058 374 -231 -384 1.1
H17 -0.2484 -0.0946 -0.0015 -0.2492 -0.0949 -0.0013 -150 74 270 0.1
H18 -0.2334 -0.2972 0.1114 -0.2244 -0.2977 0.1097 1910 763 -171 8.5
H19 -0.1054 -0.1982 0.1942 -0.1087 -0.1949 0.1948 -347 631 331 1.7
H20 0.0409 -0.2917 0.0298 0.0438 -0.2913 0.0323 -585 -449 426 -0.4

Sum of the work: 244.5 kJ/mol. Energy above the relaxed shape: 228.3 kJ/mol

CC(C)C(=O)CC(=O)c1ccc(C#N)cc1

atom x y z x0 y0 z0 Fx Fy Fz work
C1 -0.2496 -0.2165 0.0810 -0.2534 -0.2179 0.0809 -3427 -173 1840 6.5
C2 -0.2242 -0.1629 -0.0592 -0.2076 -0.1675 -0.0549 5014 790 6683 54.2
C3 -0.2496 -0.2562 -0.1567 -0.2496 -0.2636 -0.1668 -3632 -5301 -6423 52.0
C4 -0.0681 -0.1577 -0.0513 -0.0572 -0.1522 -0.0601 4756 4102 -4351 56.3
O5 0.0351 -0.1868 0.0066 0.0181 -0.2162 0.0097 -2714 -2528 2595 64.3
C6 0.0074 -0.0552 -0.1713 -0.0031 -0.0504 -0.1603 -10278 3973 2683 78.3
C7 -0.0091 0.0956 -0.0923 -0.0169 0.0898 -0.1035 -9139 -2939 -10222 101.4
O8 -0.1068 0.1711 -0.1385 -0.1138 0.1576 -0.1309 2488 -2741 1558 15.7
C9 0.0741 0.1449 -0.0109 0.0891 0.1412 -0.0116 11083 1674 8109 77.2
C10 0.1912 0.0531 0.0413 0.1885 0.0584 0.0406 -2141 3749 -654 13.1
C11 0.2879 0.1215 0.1290 0.2832 0.1103 0.1280 -81 -15932 -4190 91.5
C12 0.2793 0.2378 0.1610 0.2792 0.2454 0.1617 786 11292 3131 44.0
C13 0.3763 0.2969 0.2468 0.3775 0.2994 0.2514 1871 529 1617 5.5
N14 0.4597 0.3426 0.3147 0.4567 0.3432 0.3236 -953 -415 -688 -1.8
C15 0.1956 0.3313 0.1080 0.1800 0.3289 0.1094 -6438 749 -2475 47.6
C16 0.0824 0.2841 0.0234 0.0850 0.2763 0.0237 4121 -2831 2289 16.7
H17 -0.2254 -0.1470 0.1683 -0.2245 -0.1495 0.1605 -3 -763 -1374 6.3
H18 -0.3660 -0.2263 0.0839 -0.3618 -0.2285 0.0821 1747 -153 378 3.5
H19 -0.2074 -0.3181 0.1026 -0.2087 -0.3148 0.1024 -211 982 -442 1.8
H20 -0.2522 -0.0581 -0.0621 -0.2511 -0.0694 -0.0759 -399 -94 -824 6.0
H21 -0.3645 -0.2778 -0.1664 -0.3580 -0.2732 -0.1683 1734 255 486 5.8
H22 -0.2337 -0.2127 -0.2575 -0.2176 -0.2290 -0.2650 306 -328 326 3.9
H23 -0.2032 -0.3722 -0.1662 -0.2066 -0.3622 -0.1494 -702 3310 1046 26.5
H24 -0.0659 -0.0481 -0.2559 -0.0628 -0.0528 -0.2512 1221 303 340 2.0
H25 0.0962 -0.0856 -0.1869 0.1006 -0.0749 -0.1822 5849 -2070 -1075 -0.7
H26 0.1840 -0.0513 0.0034 0.1907 -0.0469 0.0167 759 943 938 10.9
H27 0.3634 0.0462 0.1702 0.3598 0.0468 0.1699 -801 1534 -402 2.0
H28 0.1741 0.4318 0.1472 0.1781 0.4334 0.1367 1050 -451 -161 2.6
H29 -0.0022 0.3271 -0.0122 0.0066 0.3383 -0.0173 -1864 2533 -736 7.9

Sum of the work: 800.8 kJ/mol. Energy above the relaxed shape: 786.4 kJ/mol

N[C@@H](CF)C(=O)NCc1ccc(F)cc1

atom x y z x0 y0 z0 Fx Fy Fz work
N1 -0.1383 0.2933 -0.0781 -0.1484 0.2887 -0.0782 -3037 -3109 1646 22.4
C2 -0.0875 0.2601 0.0546 -0.0884 0.2640 0.0522 -2142 3157 -285 7.5
C3 -0.1906 0.1821 0.1314 -0.1871 0.1882 0.1384 359 3519 2306 19.4
F4 -0.3054 0.2636 0.1548 -0.3016 0.2653 0.1547 684 -838 -636 0.6
C5 0.0290 0.1805 0.0518 0.0368 0.1771 0.0434 3604 -3125 -3814 35.4
O6 0.1085 0.1645 0.1406 0.1098 0.1631 0.1405 104 101 1201 -0.1
N7 0.0524 0.1159 -0.0756 0.0559 0.1172 -0.0757 -203 1586 2611 0.5
C8 0.1607 0.0249 -0.0911 0.1604 0.0183 -0.0951 1205 -2364 -603 8.8
C9 0.1203 -0.1208 -0.0560 0.1167 -0.1207 -0.0565 -1124 -1141 -2687 2.6
C10 0.0744 -0.2162 -0.1613 0.0731 -0.2111 -0.1531 1342 2766 4870 26.1
C11 0.0297 -0.3366 -0.1176 0.0287 -0.3381 -0.1175 52 -1800 -720 1.3
C12 0.0356 -0.3758 0.0157 0.0292 -0.3725 0.0162 823 5687 49 6.8
F13 -0.0160 -0.4844 0.0484 -0.0130 -0.4951 0.0517 -1512 -4397 1314 23.4
C14 0.0699 -0.2792 0.1178 0.0722 -0.2856 0.1150 -1169 -6027 930 16.6
C15 0.1126 -0.1630 0.0758 0.1161 -0.1592 0.0777 2284 4781 167 13.2
H16 -0.2375 0.3152 -0.0622 -0.2446 0.3174 -0.0657 626 86 -538 -1.2
H17 -0.0964 0.3655 -0.1223 -0.1012 0.3647 -0.1252 1641 2658 -1239 -3.2
H18 -0.0630 0.3554 0.1058 -0.0593 0.3548 0.1057 -115 -665 357 0.0
H19 -0.1468 0.1678 0.2295 -0.1446 0.1680 0.2364 -110 -490 134 0.3
H20 -0.2134 0.0953 0.0837 -0.2169 0.0953 0.0897 -1077 -2288 -1252 -1.9
H21 -0.0151 0.1334 -0.1475 -0.0187 0.1283 -0.1427 -77 -94 -155 0.0
H22 0.1925 0.0192 -0.1979 0.1902 0.0207 -0.1998 -254 438 681 0.0
H23 0.2540 0.0442 -0.0311 0.2453 0.0493 -0.0345 -1206 571 -400 7.4
H24 0.0719 -0.1857 -0.2587 0.0736 -0.1826 -0.2575 -30 529 -2329 -0.6
H25 -0.0025 -0.4090 -0.1931 -0.0051 -0.4094 -0.1912 -74 60 456 0.5
H26 0.0706 -0.3178 0.2262 0.0715 -0.3172 0.2182 -65 919 -1743 7.2
H27 0.1533 -0.0892 0.1483 0.1495 -0.0889 0.1528 -527 -518 -324 0.2

Sum of the work: 193.4 kJ/mol. Energy above the relaxed shape: 192.5 kJ/mol